Conformers of CC(=O)O[C@@H](CCl)Cc1ccc(F)cc1 (calculated, gas phase, atoms numbered as in the SMILES, hydrogens last, machine-learned potential, ±0.004 eV)

conformer: shape | ΔE (eV)
1: C1-C2-O4-C5 -180°; C2-O4-C5-C6 77°; O4-C5-C6-Cl7 61°; O4-C5-C8-C9 177°; C5-C8-C9-C10 -76° | 0.000
2: C1-C2-O4-C5 179°; C2-O4-C5-C6 154°; O4-C5-C6-Cl7 65°; O4-C5-C8-C9 176°; C5-C8-C9-C10 101° | 0.001
3: C1-C2-O4-C5 176°; C2-O4-C5-C6 86°; O4-C5-C6-Cl7 -175°; O4-C5-C8-C9 66°; C5-C8-C9-C10 84° | 0.027
4: C1-C2-O4-C5 178°; C2-O4-C5-C6 85°; O4-C5-C6-Cl7 -175°; O4-C5-C8-C9 64°; C5-C8-C9-C10 -99° | 0.031